## Computed electron affinities of radicals (isolated molecules, 298.15 K, ±0.5 kcal/mol)

radical: anion, electron affinity (kcal/mol)
[C]#CCNC(=O)NCF: [C-]#CCNC(=O)NCF, 85.7
C#CC[N]C(=O)NCF: C#CC[N-]C(=O)NCF, 71.0
C#CCNC(=O)[N]CF: C#CCNC(=O)[N-]CF, 67.8